Enthalpies of homolysis of CNC(=O)CC(F)(F)F (computed, gas phase, 298.15 K, machine-learned potential, ±2 kJ/mol):

| bond | radicals formed | enthalpy of homolysis (kJ/mol) |
| --- | --- | --- |
| C-N | methyl radical, [CH3] + [NH]C(=O)CC(F)(F)F | 404 |
| C-N | C[NH] + O=[C]CC(F)(F)F | 411 |
| C-C | CN[C]=O + [CH2]C(F)(F)F | 370 |
| C-C | [CH2]C(=O)NC + F[C](F)F | 399 |
| C-F | CNC(=O)C[C](F)F + fluorine atom, [F] | 529 |
| C-H | [CH2]NC(=O)CC(F)(F)F + hydrogen atom, [H] | 394 |
| N-H | C[N]C(=O)CC(F)(F)F + hydrogen atom, [H] | 453 |
| C-H | CNC(=O)[CH]C(F)(F)F + hydrogen atom, [H] | 418 |